**Effects of one substituent, calculated (isolated molecules, 298.15 K, from a machine-learned potential, ±0.5 kcal/mol)**

**Bond dissociation enthalpy**

substituent: molecule; product; bond dissociation enthalpy (kcal/mol)
methoxy: COCc1cccc(C)c1; [CH2]OC + Cc1c[c]ccc1; 98.8
hydroxy: Cc1cccc(CO)c1; Cc1c[c]ccc1 + [CH2]O; 98.9
chloro: Cc1cccc(CCl)c1; Cc1c[c]ccc1 + [CH2]Cl; 100.6
silyl: Cc1cccc(C[SiH3])c1; Cc1c[c]ccc1 + [CH2][SiH3]; 101.1
allyl: C=CCCc1cccc(C)c1; [CH2]CC=C + Cc1c[c]ccc1; 102.8
carboxymethyl: Cc1cccc(CCC(=O)O)c1; Cc1c[c]ccc1 + [CH2]CC(=O)O; 102.8
propargyl: C#CCCc1cccc(C)c1; C#CC[CH2] + Cc1c[c]ccc1; 103.5
benzyl: Cc1cccc(CCc2ccccc2)c1; Cc1c[c]ccc1 + [CH2]Cc1ccccc1; 104.1

methoxy: COc1cccc(S(=O)(=O)NCCl)c1; COc1cccc([S](=O)=O)c1 + [NH]CCl; 73.7
aminomethyl: NCc1cccc(S(=O)(=O)NCCl)c1; NCc1cccc([S](=O)=O)c1 + [NH]CCl; 73.8
vinyl: C=Cc1cccc(S(=O)(=O)NCCl)c1; C=Cc1cccc([S](=O)=O)c1 + [NH]CCl; 74.1
methoxycarbonyl: COC(=O)c1cccc(S(=O)(=O)NCCl)c1; COC(=O)c1cccc([S](=O)=O)c1 + [NH]CCl; 74.3
carbamoyl: NC(=O)c1cccc(S(=O)(=O)NCCl)c1; NC(=O)c1cccc([S](=O)=O)c1 + [NH]CCl; 74.3
ethyl: CCc1cccc(S(=O)(=O)NCCl)c1; CCc1cccc([S](=O)=O)c1 + [NH]CCl; 74.3
carboxy: O=C(O)c1cccc(S(=O)(=O)NCCl)c1; O=C(O)c1cccc([S](=O)=O)c1 + [NH]CCl; 74.4
methylsulfonyl: CS(=O)(=O)c1cccc(S(=O)(=O)NCCl)c1; CS(=O)(=O)c1cccc([S](=O)=O)c1 + [NH]CCl; 75.1

**Deprotonation enthalpy**

substituent: molecule; product; deprotonation enthalpy (kcal/mol)
nitro: COC(=O)CC(=O)NC[N+](=O)[O-]; COC(=O)CC(=O)N[CH-][N+](=O)[O-]; 344.9
formyl: COC(=O)CC(=O)NCC=O; COC(=O)CC(=O)N[CH-]C=O; 348.7
acetyl: COC(=O)CC(=O)NCC(C)=O; COC(=O)CC(=O)N[CH-]C(C)=O; 351.2
methylsulfonyl: COC(=O)CC(=O)NCS(C)(=O)=O; COC(=O)CC(=O)N[CH-]S(C)(=O)=O; 355.6
cyano: COC(=O)CC(=O)NCC#N; COC(=O)CC(=O)N[CH-]C#N; 357.3
methoxycarbonyl: COC(=O)CNC(=O)CC(=O)OC; COC(=O)[CH-]NC(=O)CC(=O)OC; 358.1
carboxy: COC(=O)CC(=O)NCC(=O)O; COC(=O)CC(=O)N[CH-]C(=O)O; 358.2
carbamoyl: COC(=O)CC(=O)NCC(N)=O; COC(=O)CC(=O)N[CH-]C(N)=O; 362.4